## Conformers (computed, gas phase, atoms numbered as in the SMILES, hydrogens last, machine-learned potential, ±0.4 kJ/mol)

### C#CC/C=C/C=C/C=C/N

| conformer | shape | relative energy (kJ/mol) |
| --- | --- | --- |
| 1 | C2-C3-C4-C5 0°; C4-C5-C6-C7 -180°; C6-C7-C8-C9 180°; C8-C9-N10-H20 151° | 0.00 |
| 2 | C2-C3-C4-C5 -122°; C4-C5-C6-C7 -179°; C6-C7-C8-C9 -179°; C8-C9-N10-H20 -19° | 1.85 |
| 3 | C2-C3-C4-C5 -1°; C4-C5-C6-C7 179°; C6-C7-C8-C9 -29°; C8-C9-N10-H20 15° | 12.46 |
| 4 | C2-C3-C4-C5 0°; C4-C5-C6-C7 -30°; C6-C7-C8-C9 179°; C8-C9-N10-H20 19° | 13.15 |
| 5 | C2-C3-C4-C5 125°; C4-C5-C6-C7 -180°; C6-C7-C8-C9 29°; C8-C9-N10-H20 -147° | 14.36 |

### C#CC/C=C/C=C/C=C/OC(F)(F)F

| conformer | shape | relative energy (kJ/mol) |
| --- | --- | --- |
| 1 | C2-C3-C4-C5 0°; C4-C5-C6-C7 -180°; C6-C7-C8-C9 -180°; C8-C9-O10-C11 -179°; C9-O10-C11-F12 180° | 0.00 |
| 2 | C2-C3-C4-C5 -120°; C4-C5-C6-C7 -179°; C6-C7-C8-C9 -180°; C8-C9-O10-C11 179°; C9-O10-C11-F12 180° | 2.92 |
| 3 | C2-C3-C4-C5 0°; C4-C5-C6-C7 179°; C6-C7-C8-C9 33°; C8-C9-O10-C11 -170°; C9-O10-C11-F12 179° | 12.24 |
| 4 | C2-C3-C4-C5 -1°; C4-C5-C6-C7 -31°; C6-C7-C8-C9 180°; C8-C9-O10-C11 173°; C9-O10-C11-F12 -180° | 13.27 |
| 5 | C2-C3-C4-C5 123°; C4-C5-C6-C7 180°; C6-C7-C8-C9 33°; C8-C9-O10-C11 -172°; C9-O10-C11-F12 179° | 15.05 |